Calculated proton affinities (gas phase, 298.15 K, machine-learned potential, ±1.9 kJ/mol):

**NC1CCN1CCO**

| ion formed | atom | proton affinity (kJ/mol) |
| --- | --- | --- |
| NC1CC[NH+]1CCO | N | 977.2 |
| [NH3+]C1CCN1CCO | N | 957.6 |

**NC1CCNC1(Br)C=O**

| ion formed | atom | proton affinity (kJ/mol) |
| --- | --- | --- |
| [NH3+]C1CCNC1(Br)C=O | N | 922.1 |
| NC1CC[NH2+]C1(Br)C=O | N | 906.9 |

**NC1CCNCNC1**

| ion formed | atom | proton affinity (kJ/mol) |
| --- | --- | --- |
| NC1CCNC[NH2+]C1 | N | 988.8 |
| NC1CC[NH2+]CNC1 | N | 988.1 |
| [NH3+]C1CCNCNC1 | N | 963.7 |

**NC1CCOCN1**

| ion formed | atom | proton affinity (kJ/mol) |
| --- | --- | --- |
| NC1CCOC[NH2+]1 | N | 935.5 |
| [NH3+]C1CCOCN1 | N | 909.0 |

**NC1CCSC1**

| ion formed | atom | proton affinity (kJ/mol) |
| --- | --- | --- |
| [NH3+]C1CCSC1 | N | 920.4 |
| NC1CC[SH+]C1 | S | 873.9 |

**NC1CCSCC1**

| ion formed | atom | proton affinity (kJ/mol) |
| --- | --- | --- |
| [NH3+]C1CCSCC1 | N | 921.2 |
| NC1CC[SH+]CC1 | S | 856.7 |

**NC1CCSCCCN1**

| ion formed | atom | proton affinity (kJ/mol) |
| --- | --- | --- |
| NC1CCSCCC[NH2+]1 | N | 988.2 |
| [NH3+]C1CCSCCCN1 | N | 947.6 |
| NC1CC[SH+]CCCN1 | S | 882.0 |

**NC1CNC(NO)C1**

| ion formed | atom | proton affinity (kJ/mol) |
| --- | --- | --- |
| NC1C[NH2+]C(NO)C1 | N | 969.3 |
| [NH3+]C1CNC(NO)C1 | N | 964.7 |
| NC1CNC([NH2+]O)C1 | N | 961.5 |